Reaction thermochemistry, computed (isolated molecules, 298.15 K, machine-learned potential, ±0.04 eV):

{"reaction": "Cc1ccc(-c2ccc([N+](=O)[O-])cc2)[nH]1 + nitric acid (O[N+](=O)[O-]) -> Cc1ccc(-c2ccc([N+](=O)[O-])c([N+](=O)[O-])c2)[nH]1 + water (O)", "type": "nitration of the aromatic ring with nitric acid", "reaction_enthalpy_ev": -0.849, "delta_g_ev": -0.779, "log10_k": 13.2}
{"reaction": "Cc1ccc(-c2ccc([N+](=O)[O-])cc2)[nH]1 + chlorine (ClCl) -> Cc1cc(Cl)c(-c2ccc([N+](=O)[O-])cc2)[nH]1 + hydrogen chloride (Cl)", "type": "chlorination of the aromatic ring", "reaction_enthalpy_ev": -1.166, "delta_g_ev": -1.137, "log10_k": 19.2}
{"reaction": "Cc1ccc(-c2ccc([N+](=O)[O-])cc2)[nH]1 + chlorine (ClCl) -> O=[N+]([O-])c1ccc(-c2ccc(CCl)[nH]2)cc1 + hydrogen chloride (Cl)", "type": "chlorination of a saturated carbon", "reaction_enthalpy_ev": -1.176, "delta_g_ev": -1.135, "log10_k": 19.2}
{"reaction": "Cc1ccc(-c2ccc([N+](=O)[O-])cc2)[nH]1 + nitric acid (O[N+](=O)[O-]) -> Cc1cc([N+](=O)[O-])c(-c2ccc([N+](=O)[O-])cc2)[nH]1 + water (O)", "type": "nitration of the aromatic ring with nitric acid", "reaction_enthalpy_ev": -1.207, "delta_g_ev": -1.128, "log10_k": 19.1}